## Electron affinities of radicals, computed (gas phase, 298.15 K, ±0.5 kcal/mol)

radical: anion; electron affinity (kcal/mol)
COC(=O)C1CCCC(C[NH])C1: COC(=O)C1CCCC(C[NH-])C1; 21.0
COC1CC[N]CN1: COC1CC[N-]CN1; 26.7
COC1CCNC[N]1: COC1CCNC[N-]1; 30.0
COC(=O)[C]1CCCC(CN)C1: COC(=O)[C-]1CCCC(CN)C1; 35.9
N#C[CH]OCC(=O)O: N#C[CH-]OCC(=O)O; 42.1
[CH2]C(=O)C=COCC(=C)C(=O)OC: C=C(COC=CC([CH2-])=O)C(=O)OC; 45.6
N#CCO[CH]C(=O)O: N#CCO[CH-]C(=O)O; 47.3
NC(=O)[CH]OC(=O)C(O)C(=O)O: NC(=O)[CH-]OC(=O)C(O)C(=O)O; 48.7
C=C[C](C=O)c1cccs1: C=C[C-](C=O)c1cccs1; 50.1
C#CCCSCCC([CH2])=O: C#CCCSCCC([CH2-])=O; 51.9
C#CCCSC[CH]C(C)=O: C#CCCSC[CH-]C(C)=O; 52.1
CC(C)C[N]c1cccc(C#N)c1: CC(C)C[N-]c1cccc(C#N)c1; 53.0
NC(=O)COC(=O)[C](O)C(=O)O: NC(=O)COC(=O)[C-](O)C(=O)O; 65.7
N#C[CH]C(=O)C(=O)Oc1ccccc1: N#C[CH-]C(=O)C(=O)Oc1ccccc1; 78.1
[C]#CCCSCCC(C)=O: [C-]#CCCSCCC(C)=O; 79.9
CSCNS(=O)(=O)c1cccc(C([NH])=O)c1: CSCNS(=O)(=O)c1cccc(C([NH-])=O)c1; 81.5
CSC[N]S(=O)(=O)c1cccc(C(N)=O)c1: CSC[N-]S(=O)(=O)c1cccc(C(N)=O)c1; 85.7
CC(C)c1ccc2cc(C([O])=O)oc2c1: CC(C)c1ccc2cc(C(=O)[O-])oc2c1; 88.5
[NH]C(=O)COC(=O)C(O)C(=O)O: [NH-]C(=O)COC(=O)C(O)C(=O)O; 93.7
N#CCOCC([O])=O: N#CCOCC(=O)[O-]; 94.7
N#Cc1ccc(COP([O])(=O)O)cc1: N#Cc1ccc(COP(=O)([O-])O)cc1; 109.9
NC(=O)COC(=O)C(O)C([O])=O: NC(=O)COC(=O)C(O)C(=O)[O-]; 112.9